# Computed conformers (gas phase, atoms numbered as in the SMILES, hydrogens last, machine-learned potential, ±0.004 eV)

## CS(=O)(=O)[C@H]1C=C[C@H](C(F)F)C=C1

conformer: shape | ΔE (eV)
- 1: C1-S2-C5-C6 -64°; C7-C8-C9-F10 177° | 0.000
- 2: C1-S2-C5-C6 -65°; C7-C8-C9-F10 174° | 0.048
- 3: C1-S2-C5-C6 60°; C7-C8-C9-F10 58° | 0.107
- 4: C1-S2-C5-C6 59°; C7-C8-C9-F10 59° | 0.127

## CS(=O)(=O)[C@H]1C=C[C@@H](CO)C=C1

- 1: C1-S2-C5-C6 -175°; C7-C8-C9-O10 78°; C8-C9-O10-H22 -43°; hydrogen bond O10-H···O4 1.97 Å | 0.000
- 2: C1-S2-C5-C6 -64°; C7-C8-C9-O10 63°; C8-C9-O10-H22 179° | 0.001
- 3: C1-S2-C5-C6 63°; C7-C8-C9-O10 78°; C8-C9-O10-H22 -37°; hydrogen bond O10-H···O4 1.97 Å | 0.023
- 4: C1-S2-C5-C6 -64°; C7-C8-C9-O10 -173°; C8-C9-O10-H22 -77° | 0.042
- 5: C1-S2-C5-C6 178°; C7-C8-C9-O10 -172°; C8-C9-O10-H22 -170° | 0.076

## CS(=O)(=O)[C@H]1C=C[C@H](N)C=C1

- 1: C1-S2-C5-C6 -63°; C7-C8-N9-H19 172° | 0.000
- 2: C1-S2-C5-C6 -63°; C7-C8-N9-H19 61° | 0.097
- 3: C1-S2-C5-C6 178°; C7-C8-N9-H19 -54° | 0.103
- 4: C1-S2-C5-C6 59°; C7-C8-N9-H19 63° | 0.181

## CS(=O)(=O)[C@H]1C=C[C@@H](OC(F)(F)F)C=C1

- 1: C1-S2-C5-C6 -64°; C7-C8-O9-C10 -118°; C8-O9-C10-F11 -60° | 0.000
- 2: C1-S2-C5-C6 -63°; C7-C8-O9-C10 65°; C8-O9-C10-F11 180° | 0.064
- 3: C1-S2-C5-C6 173°; C7-C8-O9-C10 -112°; C8-O9-C10-F11 178° | 0.175
- 4: C1-S2-C5-C6 175°; C7-C8-O9-C10 65°; C8-O9-C10-F11 -61° | 0.265

## CS(=O)(=O)[C@H]1C=C[C@H](OC(F)(F)F)C=C1

- 1: C1-S2-C5-C6 -64°; C7-C8-O9-C10 118°; C8-O9-C10-F11 -179° | 0.000
- 2: C1-S2-C5-C6 59°; C7-C8-O9-C10 128°; C8-O9-C10-F11 178° | 0.077
- 3: C1-S2-C5-C6 -64°; C7-C8-O9-C10 -79°; C8-O9-C10-F11 45° | 0.085
- 4: C1-S2-C5-C6 178°; C7-C8-O9-C10 -55°; C8-O9-C10-F11 -47° | 0.159

## C[S@@](=O)[C@H]1C=C[C@@H](C(N)=O)C=C1

- 1: C1-S2-C4-C5 179°; C6-C7-C8-N9 72°; C7-C8-N9-H20 -175°; hydrogen bond N9-H···O3 1.89 Å | 0.000
- 2: C1-S2-C4-C5 63°; C6-C7-C8-N9 97°; C7-C8-N9-H20 -6° | 0.187
- 3: C1-S2-C4-C5 -58°; C6-C7-C8-N9 20°; C7-C8-N9-H20 177° | 0.188
- 4: C1-S2-C4-C5 -55°; C6-C7-C8-N9 -85°; C7-C8-N9-H20 178° | 0.192
- 5: C1-S2-C4-C5 -60°; C6-C7-C8-N9 106°; C7-C8-N9-H20 0° | 0.218